Computed effects of one substituent (isolated molecules, 298.15 K, ±0.03 eV):

Bond dissociation enthalpy:

| substituent | molecule | product | bond dissociation enthalpy (eV) |
| --- | --- | --- | --- |
| methylthio | CSc1ccc(F)cn1 | CSc1[c]cc(F)cn1 + [H] | 4.921 |
| benzyl | Fc1ccc(Cc2ccccc2)nc1 | Fc1c[c]c(Cc2ccccc2)nc1 + [H] | 4.893 |
| carboxy | O=C(O)c1ccc(F)cn1 | O=C(O)c1[c]cc(F)cn1 + [H] | 5.027 |
| methylsulfonyl | CS(=O)(=O)c1ccc(F)cn1 | CS(=O)(=O)c1[c]cc(F)cn1 + [H] | 5.026 |
| hydroxymethyl | OCc1ccc(F)cn1 | OCc1[c]cc(F)cn1 + [H] | 4.911 |

Imine formation with methylamine with CN:

| substituent | molecule | product | reaction enthalpy (eV) |
| --- | --- | --- | --- |
| mercapto | CN(C)CC(=O)c1cccc(S)c1 | CN=C(CN(C)C)c1cccc(S)c1 + O | -0.006 |
| bromo | CN(C)CC(=O)c1cccc(Br)c1 | CN=C(CN(C)C)c1cccc(Br)c1 + O | -0.014 |
| nitro | CN(C)CC(=O)c1cccc([N+](=O)[O-])c1 | CN=C(CN(C)C)c1cccc([N+](=O)[O-])c1 + O | -0.017 |
| carbamoyl | CN(C)CC(=O)c1cccc(C(N)=O)c1 | CN=C(CN(C)C)c1cccc(C(N)=O)c1 + O | -0.001 |
| hydroxymethyl | CN(C)CC(=O)c1cccc(CO)c1 | CN=C(CN(C)C)c1cccc(CO)c1 + O | 0.007 |